# Bond strengths of C=CCC(C#N)C[Si](C)(C)C, computed (gas phase, 298.15 K, ±0.5 kcal/mol)

bond	radicals formed	bond dissociation enthalpy (kcal/mol)
C-C	C=CC[CH]C[Si](C)(C)C + [C]#N	118.1
C-H	[CH]=CCC(C#N)C[Si](C)(C)C + hydrogen atom, [H]	111.1
C-H	C=[C]CC(C#N)C[Si](C)(C)C + hydrogen atom, [H]	108.4
C-C	vinyl radical, [CH]=C + [CH2]C(C#N)C[Si](C)(C)C	102.0
C-H	[CH2][Si](C)(C)CC(C#N)CC=C + hydrogen atom, [H]	101.3
C-H	C=CCC(C#N)[CH][Si](C)(C)C + hydrogen atom, [H]	99.0
C-Si	C=CCC(C#N)C[Si](C)C + methyl radical, [CH3]	93.0
C-Si	[CH2]C(C#N)CC=C + C[Si](C)C	92.0
C-H	C=C[CH]C(C#N)C[Si](C)(C)C + hydrogen atom, [H]	87.7
C-H	C=CC[C](C#N)C[Si](C)(C)C + hydrogen atom, [H]	87.0
C-C	C=CC[CH]C#N + [CH2][Si](C)(C)C	80.0
C-C	allyl radical, [CH2]C=C + C[Si](C)(C)C[CH]C#N	63.7